Geometry of CP(C)C[C@H](CO)B(O)O, C5H14BO3P (calculated, isolated molecules, Å, at the energy minimum):

Rotational constants (GHz): 1.606, 0.665, 0.570

24
C5H14BO3P
C -2.5711 -0.6372 -0.0199
P -1.3021 -0.0140 -1.1858
C -2.0870 1.5567 -1.7032
C -0.0501 0.6401 -0.0096
C 0.7856 -0.4346 0.7020
C 1.6656 0.2206 1.7562
O 2.5218 1.1420 1.0853
B 1.6653 -1.3698 -0.2418
O 2.7559 -1.9705 0.3198
O 1.3885 -1.6596 -1.5415
H -2.8295 0.1183 0.7245
H -3.4682 -0.9139 -0.5724
H -2.2053 -1.5281 0.4888
H -1.3870 2.1297 -2.3098
H -2.9670 1.3456 -2.3093
H -2.3832 2.1555 -0.8403
H -0.5561 1.2705 0.7308
H 0.6136 1.2935 -0.5797
H 0.1049 -1.1018 1.2488
H 1.0474 0.7524 2.4875
H 2.2512 -0.5397 2.2740
H 3.2516 1.3563 1.6663
H 3.1948 -2.5408 -0.3151
H 0.5605 -1.2711 -1.8556